# Conformers, computed (isolated molecules, atoms numbered as in the SMILES, hydrogens last, ±0.1 kcal/mol)

## C=C[C@@H](OC(F)(F)F)c1ccccc1

conformer	shape	relative energy (kcal/mol)
1	C1-C2-C3-O4 -130°; C2-C3-O4-C5 -144°; C3-O4-C5-F6 -176°; C2-C3-C9-C10 -77°	0.00
2	C1-C2-C3-O4 4°; C2-C3-O4-C5 -143°; C3-O4-C5-F6 64°; C2-C3-C9-C10 113°	0.16
3	C1-C2-C3-O4 111°; C2-C3-O4-C5 46°; C3-O4-C5-F6 42°; C2-C3-C9-C10 25°	3.17
4	C1-C2-C3-O4 1°; C2-C3-O4-C5 92°; C3-O4-C5-F6 77°; C2-C3-C9-C10 150°	3.47
5	C1-C2-C3-O4 115°; C2-C3-O4-C5 84°; C3-O4-C5-F6 -163°; C2-C3-C9-C10 -21°	3.71

## C=C[C@@H](S)c1ccccc1

conformer	shape	relative energy (kcal/mol)
1	C1-C2-C3-S4 116°; C2-C3-S4-H15 -51°; C2-C3-C5-C6 115°	0.00
2	C1-C2-C3-S4 -126°; C2-C3-S4-H15 -172°; C2-C3-C5-C6 106°	0.48
3	C1-C2-C3-S4 112°; C2-C3-S4-H15 164°; C2-C3-C5-C6 117°	0.50
4	C1-C2-C3-S4 -2°; C2-C3-S4-H15 -61°; C2-C3-C5-C6 130°	0.58
5	C1-C2-C3-S4 -127°; C2-C3-S4-H15 -52°; C2-C3-C5-C6 109°	1.07

## C=C[C@@H](c1ccccc1)[N+](=O)[O-]

conformer	shape	relative energy (kcal/mol)
1	C1-C2-C3-C4 123°; C2-C3-C4-C5 -128°; C2-C3-N10-O11 -46°	0.00
2	C1-C2-C3-C4 17°; C2-C3-C4-C5 61°; C2-C3-N10-O11 144°	0.38
3	C1-C2-C3-C4 -119°; C2-C3-C4-C5 -137°; C2-C3-N10-O11 104°	0.67